Calculated weakest bonds of unstable molecules (isolated molecules, 298.15 K, from a machine-learned potential, ±0.02 eV)

molecule,weakest bond,bond dissociation enthalpy (eV)
CNC(=O)CC(=O)OO,O-O,2.031